Bond strengths (computed, gas phase, 298.15 K, some bonds left out, ±2 kJ/mol)

COC(=O)C1CCCC([N+](=O)[O-])O1

bond: radicals formed | bond dissociation enthalpy (kJ/mol)
- C-O: [CH3] + [O]C(=O)C1CCCC([N+](=O)[O-])O1 | 370.2
- C-O: C[O] + O=[C]C1CCCC([N+](=O)[O-])O1 | 416.3
- C-C: CO[C]=O + O=[N+]([O-])C1CCC[CH]O1 | 371.2
- C-H: [CH2]OC(=O)C1CCCC([N+](=O)[O-])O1 + [H] | 417.1
- C-H: COC(=O)C1C[CH]CC([N+](=O)[O-])O1 + [H] | 417.9
- C-N: COC(=O)C1CCC[CH]O1 + O=[N+][O-] | 251.7

C=CC(OCC=CCF)Oc1ccccc1

- C-C: [CH]=C + FCC=CCO[CH]Oc1ccccc1 | 410.1
- C-O: C=C[CH]Oc1ccccc1 + [O]CC=CCF | 310.1
- C-O: C=CC([O])Oc1ccccc1 + [CH2]C=CCF | 299.3
- C-C: [CH2]OC(C=C)Oc1ccccc1 + [CH]=CCF | 414.4
- C-C: [CH]=CCOC(C=C)Oc1ccccc1 + [CH2]F | 430.1
- C-F: [CH2]C=CCOC(C=C)Oc1ccccc1 + [F] | 408.4
- C-O: C=C[CH]OCC=CCF + [O]c1ccccc1 | 225.2
- C-O: C=CC([O])OCC=CCF + [c]1ccccc1 | 422.7
- C-H: [CH]=CC(OCC=CCF)Oc1ccccc1 + [H] | 469.0
- C-H: C=[C]C(OCC=CCF)Oc1ccccc1 + [H] | 462.5
- C-H: C=C[C](OCC=CCF)Oc1ccccc1 + [H] | 349.9
- C-H: C=CC(O[CH]C=CCF)Oc1ccccc1 + [H] | 344.7
- C-H: C=CC(OC[C]=CCF)Oc1ccccc1 + [H] | 462.2
- C-H: C=CC(OCC=[C]CF)Oc1ccccc1 + [H] | 462.2
- C-H: C=CC(OCC=C[CH]F)Oc1ccccc1 + [H] | 354.2
- C-H: C=CC(OCC=CCF)Oc1[c]cccc1 + [H] | 470.3
- C-H: C=CC(OCC=CCF)Oc1c[c]ccc1 + [H] | 470.4
- C-H: C=CC(OCC=CCF)Oc1cc[c]cc1 + [H] | 475.1